# Interaction energies, calculated (isolated molecules, molecules kept rigid in the shapes that they have in contact, zero with the same shapes far apart, from a machine-learned potential, ±0.4 kJ/mol)

## OCO[SiH3] and CC=O, H···O

distance (Å): interaction energy (kJ/mol)
1.45: -11
1.65: -30
1.85: -34
2.05: -32
2.25: -27
2.55: -21
2.85: -15
3.35: -9
3.85: -6
4.85: -3
5.85: -1
7.85: 0

## NCCC(F)F and FC(F)F, N···C

2.89: -10
3.09: -17
3.29: -19
3.49: -18
3.69: -16
3.99: -13
4.29: -10
4.79: -7
5.29: -5
6.29: -3
7.29: -2
9.29: -1

## c1cc[nH]c1 and C=CC=O, H···O

1.58: -8
1.78: -23
1.98: -27
2.18: -25
2.38: -22
2.68: -16
2.98: -12
3.48: -8
3.98: -5
4.98: -2
5.98: -1
7.98: -1

## C[C@@H](F)CCO and O, O···H

1.50: -8
1.70: -26
1.90: -30
2.10: -28
2.30: -24
2.60: -18
2.90: -13
3.40: -8
3.90: -5
4.90: -2
5.90: -1
7.90: -1

## CCCCCF and S, C···S

3.41: -3
3.61: -9
3.81: -10
4.01: -9
4.21: -8
4.51: -6
4.81: -5
5.31: -3
5.81: -2
6.81: -1
7.81: 0
9.81: 0

## C/N=C(/C)C=O and O=c1cc[nH]c(=O)[nH]1, O···H

1.47: -16
1.67: -41
1.87: -46
2.07: -43
2.27: -38
2.57: -29
2.87: -22
3.37: -14
3.87: -9
4.87: -4
5.87: -2
7.87: -1